Conformers (computed, gas phase, atoms numbered as in the SMILES, hydrogens last, ±0.004 eV)

CC(=O)N[C@@]1(CO)c2ccoc2C[C@@H]1OC(=O)[C@@H]1CCCCO1

| conformer | shape | energy above the lowest (eV) |
| --- | --- | --- |
| 1 | C1-C2-N4-C5 -178°; C2-N4-C5-C6 -176°; N4-C5-C6-O7 -45°; C5-C6-O7-H30 -70°; C13-C14-O15-C16 71°; C16 on C18 axial | 0.000 |
| 2 | C1-C2-N4-C5 177°; C2-N4-C5-C6 -68°; N4-C5-C6-O7 -172°; C5-C6-O7-H30 79°; C13-C14-O15-C16 157°; C16 on C18 axial; hydrogen bond N4-H···O17 2.13 Å | 0.084 |
| 3 | C1-C2-N4-C5 177°; C2-N4-C5-C6 69°; N4-C5-C6-O7 -176°; C5-C6-O7-H30 84°; C13-C14-O15-C16 113°; C16 on C18 axial | 0.098 |
| 4 | C1-C2-N4-C5 175°; C2-N4-C5-C6 72°; N4-C5-C6-O7 -179°; C5-C6-O7-H30 76°; C13-C14-O15-C16 96°; C16 on C18 axial | 0.107 |
| 5 | C1-C2-N4-C5 163°; C2-N4-C5-C6 26°; N4-C5-C6-O7 56°; C5-C6-O7-H30 -83°; C13-C14-O15-C16 152°; C16 on C18 equatorial; hydrogen bond O7-H···O3 2.01 Å | 0.166 |

CC(=O)N[C@@]1(CO)c2ccoc2C[C@@H]1OC(=O)[C@H]1CCCCO1

| conformer | shape | energy above the lowest (eV) |
| --- | --- | --- |
| 1 | C1-C2-N4-C5 -176°; C2-N4-C5-C6 178°; N4-C5-C6-O7 -50°; C5-C6-O7-H30 -80°; C13-C14-O15-C16 88°; C16 on C18 equatorial; hydrogen bond O7-H···O23 2.01 Å | 0.000 |
| 2 | C1-C2-N4-C5 177°; C2-N4-C5-C6 -62°; N4-C5-C6-O7 -44°; C5-C6-O7-H30 77°; C13-C14-O15-C16 158°; C16 on C18 equatorial; hydrogen bond N4-H···O17 2.04 Å | 0.031 |
| 3 | C1-C2-N4-C5 -178°; C2-N4-C5-C6 -67°; N4-C5-C6-O7 82°; C5-C6-O7-H30 -40°; C13-C14-O15-C16 155°; C16 on C18 equatorial; hydrogen bond N4-H···O17 2.06 Å; hydrogen bond O7-H···O3 1.83 Å | 0.043 |
| 4 | C1-C2-N4-C5 178°; C2-N4-C5-C6 -69°; N4-C5-C6-O7 -180°; C5-C6-O7-H30 -69°; C13-C14-O15-C16 158°; C16 on C18 equatorial; hydrogen bond N4-H···O17 2.06 Å | 0.087 |
| 5 | C1-C2-N4-C5 -179°; C2-N4-C5-C6 177°; N4-C5-C6-O7 -38°; C5-C6-O7-H30 -67°; C13-C14-O15-C16 156°; C16 on C18 equatorial; hydrogen bond N4-H···O7 2.11 Å; hydrogen bond O7-H···O17 1.91 Å | 0.108 |